# Enthalpies of isomers (computed, gas phase, 298.15 K)

## C9H8O2 (±0.9 kJ/mol)

| isomer | ΔH relative to the lowest isomer listed (kJ/mol) |
| --- | --- |
| C1=C(c2ccco2)[C@H]1[C@H]1CO1 | 0 |
| C1=C(c2ccco2)[C@H]1[C@@H]1CO1 | 1 |

## C5H8S2 (±1.4 kJ/mol)

| isomer | ΔH relative to the lowest isomer listed (kJ/mol) |
| --- | --- |
| SC1=CCC[C@H]1S | 0 |
| C=C[C@H]1CSCS1 | 25 |
| C=CCS/C=C\S | 84 |
| CSC1=C[C@H](S)C1 | 99 |
| C=CS[C@H](S)C=C | 99 |
| CSCC#CCS | 143 |
| C#CCSCSC | 150 |
| CSC1=C[C@H]1SC | 205 |

## C5H3NOS (±1.5 kJ/mol)

| isomer | ΔH relative to the lowest isomer listed (kJ/mol) |
| --- | --- |
| N#Cc1ccc(S)o1 | 0 |
| C#Cc1nc(O)cs1 | 70 |

## C5H8N2O2 (±1.7 kJ/mol)

| isomer | ΔH relative to the lowest isomer listed (kJ/mol) |
| --- | --- |
| CCOC(=O)[C@H](N)C#N | 0 |
| C[C@H](N)C(=O)OCC#N | 3 |
| C#CCNC(=O)[C@H](N)O | 107 |
| C#C[C@H](N)C(=O)OCN | 141 |
| C#CCOC(=O)C(N)N | 150 |
| C#CCNC(=O)NOC | 281 |

## C9H16N2O3 (±3 kJ/mol)

| isomer | ΔH relative to the lowest isomer listed (kJ/mol) |
| --- | --- |
| COC(=O)N1CCC(NC(C)=O)CC1 | 0 |
| N[C@H](C(=O)NCCC(=O)O)C1CCC1 | 68 |
| CC(=O)NN1CCC(OC(C)=O)CC1 | 108 |
| COC(=O)C1CCN(NC(C)=O)CC1 | 120 |
| CC(=O)NC1CCN(OC(C)=O)CC1 | 152 |

## C13H17NO3 (±3 kJ/mol)

| isomer | ΔH relative to the lowest isomer listed (kJ/mol) |
| --- | --- |
| COc1ccc([C@@H]2CC[C@@H]([N+](=O)[O-])CC2)cc1 | 0 |
| O=[N+]([O-])c1ccc([C@H]2CC[C@@H](CCO)C2)cc1 | 7 |
| CO[C@@H]1CC[C@H](c2ccc([N+](=O)[O-])cc2)CC1 | 15 |
| COC[C@H]1CC[C@@H](c2ccc([N+](=O)[O-])cc2)C1 | 42 |

## C6H3F6N (±2 kJ/mol)

| isomer | ΔH relative to the lowest isomer listed (kJ/mol) |
| --- | --- |
| FC(F)(F)c1cc[nH]c1C(F)(F)F | 0 |
| FC(F)(F)c1ccc(C(F)(F)F)[nH]1 | 1 |

## C10H16F3NO3 (±1.1 kJ/mol)

| isomer | ΔH relative to the lowest isomer listed (kJ/mol) |
| --- | --- |
| CC(C)(COC(F)(F)F)[C@H]1CCO[C@@H]1/C=N/O | 0 |
| CC(C)(COC(F)(F)F)[C@H]1CCO[C@@H]1/C=N\O | 4 |
| CC(C)(COC(F)(F)F)[C@H]1CCO[C@H]1/C=N/O | 11 |
| CC(C)(COC(F)(F)F)[C@H]1CCO[C@H]1/C=N\O | 15 |